**Computed bond strengths (isolated molecules, 298.15 K, ±0.019 eV)**

C=Cn1ncnn1:

bond: radicals formed; bond dissociation enthalpy (eV)
C-N: [CH]=C + C1=N[N]N=N1; 4.935
C-H: [CH]=Cn1ncnn1 + [H]; 4.977
C-H: C=[C]n1ncnn1 + [H]; 4.985
C-H: C=Cn1n[c]nn1 + [H]; 5.266

CC(=O)CP(C)C:

C-P: [CH2]C(C)=O + C[P]C; 2.974
C-P: C[P]CC(C)=O + [CH3]; 3.201
C-C: C[C]=O + [CH2]P(C)C; 3.452
C-C: [CH3] + CP(C)C[C]=O; 3.648
C-H: CC(=O)[CH]P(C)C + [H]; 3.864
C-H: [CH2]C(=O)CP(C)C + [H]; 4.176
C-H: [CH2]P(C)CC(C)=O + [H]; 4.208

C1CCC2COC2NC1:

C-H: C1CCC2CO[C]2NC1 + [H]; 3.977
C-H: [CH]1CCCC2COC2N1 + [H]; 3.994
N-H: C1CCC2COC2[N]C1 + [H]; 4.059
C-H: [CH]1CCCNC2OCC12 + [H]; 4.094
C-H: C1CC[C]2COC2NC1 + [H]; 4.121
C-H: [CH]1CCNC2OCC2C1 + [H]; 4.130
C-H: [CH]1OC2NCCCCC12 + [H]; 4.169
C-H: [CH]1CCC2COC2NC1 + [H]; 4.216